Calculated isomers (gas phase, 298.15 K, from a machine-learned potential, ±1.7 kJ/mol)

**C3H5BN2O5**

isomer: enthalpy above the lowest of these (kJ/mol)
- N#C[C@](O)(CB(O)O)[N+](=O)[O-]: 30.6
- O=C1N[C@H]([N+](=O)[O-])[C@@H]1B(O)O: 0.0

**C19H28N2O**

- C=Cc1cnc(C)c(CN[C@H]2COC[C@H]3[C@@H]2C[C@H]3C(C)C)c1: 10.5
- C=Cc1cnc(C)c(CN[C@H]2COC[C@H]3[C@@H]2C[C@@H]3C(C)C)c1: 0.0
- C=Cc1cnc(C)c(CN[C@H]2COC[C@@H]3[C@H]2C[C@@H]3C(C)C)c1: 10.9
- C=Cc1cnc(C)c(CN[C@H]2COC[C@H]3[C@H]2C[C@H]3C(C)C)c1: 49.9